Isomers, computed (gas phase, 298.15 K, from a machine-learned potential, ±0.014 eV):

**C7H10O2**

isomer            relative enthalpy (eV)
C=C/C=C/C(=O)COC  0.000
C#C/C=C/OCCOC     1.548

**C8H13NO2S**

isomer                     relative enthalpy (eV)
CS(=O)(=O)/C=C/C=C/C=C/CN  0.000
CS(=O)(=O)/C=C/C=C\C=C\CN  0.061
CS(=O)(=O)/C=C/C=C/C=C\CN  0.073
CS(=O)(=O)/C=C/C=C\C=C/CN  0.149